## Heats of reaction (calculated, gas phase, 298.15 K, machine-learned potential, ±0.8 kcal/mol)

reaction	type	heat of reaction (kcal/mol)
FC(F)C1CCC2CCCSC21 + chlorine (ClCl) → FC(F)C1C(Cl)CC2CCCSC21 + hydrogen chloride (Cl)	chlorination of a saturated carbon	-29.6
FC(F)C1CCC2CCCSC21 + hydrogen peroxide (OO) → O=S1CCCC2CCC(C(F)F)C21 + water (O)	oxidation of the sulfur atom with hydrogen peroxide	-52.8
FC(F)C1CCC2CCCSC21 + methane (C) → CC1CCC2CCCSC12 + FCF	exchange of groups with methane	9.3
FC(F)C1CCC2CCCSC21 + chlorine (ClCl) → FC(F)C1CCC2C(Cl)CCSC12 + hydrogen chloride (Cl)	chlorination of a saturated carbon	-31.1